Tautomers, calculated (gas phase, 298.15 K, ±3 kJ/mol):

tautomer A,tautomer B,ΔH (A to B) (kJ/mol),ΔG (A to B) (kJ/mol)
CSC1CCC(C(=N)O)CC1C(C)C,CSC1CCC(C(N)=O)CC1C(C)C,-48.5,-52.2
CSC1CCC(=C(N)O)CC1C(C)C,CSC1CCC(C(N)=O)CC1C(C)C,-101.2,-103.8
CSC1CCC(=CO)C(C(F)(F)F)C1,CSC1CCC(C=O)C(C(F)(F)F)C1,-35.5,-34.7
CSC1CCC(N)C(=CO)C1,CSC1CCC(N)C(C=O)C1,-22.6,-24.1